# Effects of one substituent (computed, gas phase, 298.15 K, from a machine-learned potential, ±0.6 kcal/mol)

## Bond dissociation enthalpy

substituent	molecule	product	bond dissociation enthalpy (kcal/mol)
4-cyanophenyl	N#Cc1ccc(COC(=S)CC(F)F)cc1	[CH2]c1ccc(C#N)cc1 + [O]C(=S)CC(F)F	51.8
4-aminophenyl	Nc1ccc(COC(=S)CC(F)F)cc1	[CH2]c1ccc(N)cc1 + [O]C(=S)CC(F)F	53.0
4-methylphenyl	Cc1ccc(COC(=S)CC(F)F)cc1	[CH2]c1ccc(C)cc1 + [O]C(=S)CC(F)F	53.0
H	COC(=S)CC(F)F	[CH3] + [O]C(=S)CC(F)F	64.2
2-oxopropyl	CC(=O)CCOC(=S)CC(F)F	[CH2]CC(C)=O + [O]C(=S)CC(F)F	66.2
methyl	CCOC(=S)CC(F)F	[CH2]C + [O]C(=S)CC(F)F	66.4

substituent	molecule	product	bond dissociation enthalpy (kcal/mol)
mercapto	SCNc1cccc(C2CC2)c1	[CH2]S + [NH]c1cccc(C2CC2)c1	67.2
dimethylamino	CN(C)CNc1cccc(C2CC2)c1	[CH2]N(C)C + [NH]c1cccc(C2CC2)c1	67.8
methyl	CCNc1cccc(C2CC2)c1	[CH2]C + [NH]c1cccc(C2CC2)c1	72.7
tert-butyl	CC(C)(C)CNc1cccc(C2CC2)c1	[CH2]C(C)(C)C + [NH]c1cccc(C2CC2)c1	73.3
aminomethyl	NCCNc1cccc(C2CC2)c1	[CH2]CN + [NH]c1cccc(C2CC2)c1	74.2
hydroxy	OCNc1cccc(C2CC2)c1	[CH2]O + [NH]c1cccc(C2CC2)c1	74.6
chloro	ClCNc1cccc(C2CC2)c1	[CH2]Cl + [NH]c1cccc(C2CC2)c1	75.0
benzyl	c1ccc(CCNc2cccc(C3CC3)c2)cc1	[CH2]Cc1ccccc1 + [NH]c1cccc(C2CC2)c1	75.1

## Proton affinity

substituent	molecule	product	proton affinity (kcal/mol)
cyano	CCc1ccc(C#N)cn1	CCc1ccc(C#N)c[nH+]1	214.5
formyl	CCc1ccc(C=O)cn1	CCc1ccc(C=O)c[nH+]1	220.7
carbamoyl	CCc1ccc(C(N)=O)cn1	CCc1ccc(C(N)=O)c[nH+]1	224.5
acetoxy	CCc1ccc(OC(C)=O)cn1	CCc1ccc(OC(C)=O)c[nH+]1	227.8
methylthio	CCc1ccc(SC)cn1	CCc1ccc(SC)c[nH+]1	229.2
phenyl	CCc1ccc(-c2ccccc2)cn1	CCc1ccc(-c2ccccc2)c[nH+]1	230.7
ethyl	CCc1ccc(CC)nc1	CCc1ccc(CC)[nH+]c1	230.9
benzyl	CCc1ccc(Cc2ccccc2)cn1	CCc1ccc(Cc2ccccc2)c[nH+]1	233.0